Bond dissociation enthalpies, computed (isolated molecules, 298.15 K, some bonds left out, ±2 kJ/mol)

C[Si](C)(COCC(F)(F)F)C1CCSC(C(N)=O)C1:

bond: radicals formed | bond dissociation enthalpy (kJ/mol)
- C-Si: [CH3] (methyl radical) + C[Si](COCC(F)(F)F)C1CCSC(C(N)=O)C1 | 389
- C-Si: C[Si](C)C1CCSC(C(N)=O)C1 + [CH2]OCC(F)(F)F | 359
- C-O: [CH2][Si](C)(C)C1CCSC(C(N)=O)C1 + [O]CC(F)(F)F | 340
- C-O: C[Si](C)(C[O])C1CCSC(C(N)=O)C1 + [CH2]C(F)(F)F | 318
- C-C: [CH2]OC[Si](C)(C)C1CCSC(C(N)=O)C1 + F[C](F)F | 398
- C-F: C[Si](C)(COC[C](F)F)C1CCSC(C(N)=O)C1 + [F] (fluorine atom) | 531
- C-Si: C[Si](C)COCC(F)(F)F + NC(=O)C1C[CH]CCS1 | 372
- C-C: C[Si](C)(COCC(F)(F)F)C1C[CH]SCC1 + N[C]=O | 345
- C-N: C[Si](C)(COCC(F)(F)F)C1CCSC([C]=O)C1 + [NH2] (amino radical) | 426
- C-H: C[Si](C)([CH]OCC(F)(F)F)C1CCSC(C(N)=O)C1 + [H] (hydrogen atom) | 382
- C-H: C[Si](C)(CO[CH]C(F)(F)F)C1CCSC(C(N)=O)C1 + [H] (hydrogen atom) | 408
- C-H: C[Si](C)(COCC(F)(F)F)[C]1CCSC(C(N)=O)C1 + [H] (hydrogen atom) | 393
- C-H: C[Si](C)(COCC(F)(F)F)C1[CH]CSC(C(N)=O)C1 + [H] (hydrogen atom) | 411
- C-H: C[Si](C)(COCC(F)(F)F)C1C[CH]SC(C(N)=O)C1 + [H] (hydrogen atom) | 394
- C-H: C[Si](C)(COCC(F)(F)F)C1CCS[C](C(N)=O)C1 + [H] (hydrogen atom) | 365
- N-H: C[Si](C)(COCC(F)(F)F)C1CCSC(C([NH])=O)C1 + [H] (hydrogen atom) | 473
- C-H: C[Si](C)(COCC(F)(F)F)C1[CH]C(C(N)=O)SCC1 + [H] (hydrogen atom) | 416

CNCc1nc[nH]n1:

- C-N: [CH3] (methyl radical) + [NH]Cc1nc[nH]n1 | 345
- C-N: C[NH] + [CH2]c1nc[nH]n1 | 308
- C-C: [CH2]NC + [c]1nc[nH]n1 | 434
- C-H: [CH2]NCc1nc[nH]n1 + [H] (hydrogen atom) | 389
- N-H: C[N]Cc1nc[nH]n1 + [H] (hydrogen atom) | 404
- C-H: CN[CH]c1nc[nH]n1 + [H] (hydrogen atom) | 341
- C-H: CNCc1n[c][nH]n1 + [H] (hydrogen atom) | 493
- N-H: CNCC1=N[N]C=N1 + [H] (hydrogen atom) | 445